Reaction enthalpies from bond strengths, calculated (isolated molecules, 298.15 K, bond dissociation enthalpies in kcal/mol, machine-learned potential, ±0.5 kcal/mol)

CC(=O)C(=O)C=O + CCl -> C + O=CC(=O)C(=O)CCl
Broken: H-C in CC(=O)C(=O)C=O 95.4, C-Cl in CCl 83.6
Formed: H-C in C 104.7, C-Cl in O=CC(=O)C(=O)CCl 73.6
ΔH = 179.0 - 178.3 = 0.7 kcal/mol